Distorted molecules: calculated forces (eV/Å, ±0.009) and positions (Å); atoms in the order of the SMILES, hydrogens last

OB(O)C#CCc1ccccc1

Energy above the relaxed shape: 2.337 eV

| atom | Fx (eV/Å) | Fy (eV/Å) | Fz (eV/Å) | x (Å) | y (Å) | z (Å) |
| --- | --- | --- | --- | --- | --- | --- |
| O1 | 0.360 | -0.968 | 3.906 | -1.585 | -0.142 | -3.924 |
| B2 | -1.435 | 0.426 | -5.711 | -2.350 | -0.812 | -2.830 |
| O3 | 1.172 | 1.864 | -2.781 | -3.579 | -1.399 | -3.256 |
| C4 | 1.933 | 0.124 | 6.341 | -1.857 | -0.896 | -1.465 |
| C5 | -1.455 | -0.604 | -6.206 | -1.458 | -0.870 | -0.258 |
| C6 | 0.535 | 0.144 | 3.580 | -0.925 | -0.983 | 1.039 |
| C7 | 1.521 | 1.750 | -1.414 | 0.340 | -0.162 | 1.320 |
| C8 | -7.167 | -0.848 | 0.915 | 1.651 | -0.657 | 0.945 |
| C9 | 7.175 | -3.205 | -1.373 | 2.669 | 0.139 | 1.056 |
| C10 | -2.323 | 5.318 | 1.309 | 2.662 | 1.343 | 1.529 |
| C11 | 1.980 | 3.419 | 0.982 | 1.401 | 1.960 | 1.777 |
| C12 | -0.245 | -4.527 | -0.545 | 0.258 | 1.271 | 1.652 |
| H13 | -1.657 | -0.294 | -1.280 | -0.726 | 0.111 | -3.457 |
| H14 | 0.940 | -0.881 | 3.977 | -3.761 | -1.155 | -4.292 |
| H15 | -0.642 | 1.013 | -0.744 | -0.692 | -2.038 | 1.388 |
| H16 | 0.657 | -0.672 | -0.355 | -1.716 | -0.562 | 1.726 |
| H17 | 0.418 | -1.445 | -0.545 | 1.677 | -1.642 | 0.608 |
| H18 | -1.555 | 0.831 | 0.228 | 3.697 | -0.327 | 0.817 |
| H19 | 0.937 | 0.231 | 0.131 | 3.507 | 1.972 | 1.602 |
| H20 | 0.102 | -2.602 | -0.672 | 1.369 | 3.104 | 2.090 |
| H21 | -1.251 | 0.927 | 0.256 | -0.702 | 1.625 | 1.856 |

CC[C@](N)(C#N)N(C)C

Energy above the relaxed shape: 1.846 eV

| atom | Fx (eV/Å) | Fy (eV/Å) | Fz (eV/Å) | x (Å) | y (Å) | z (Å) |
| --- | --- | --- | --- | --- | --- | --- |
| C1 | -1.866 | 3.931 | 0.573 | -2.110 | 0.708 | 0.760 |
| C2 | 1.057 | -1.599 | 0.082 | -1.550 | 0.368 | -0.573 |
| C3 | -0.013 | 2.409 | -1.921 | 0.006 | 0.373 | -0.514 |
| N4 | -0.585 | -1.811 | 1.203 | 0.410 | 1.882 | -0.468 |
| C5 | 3.957 | -2.213 | -7.348 | 0.477 | -0.034 | -1.899 |
| N6 | -3.906 | 2.159 | 7.911 | 1.013 | -0.349 | -3.012 |
| N7 | 0.832 | 2.270 | -0.883 | 0.600 | -0.451 | 0.531 |
| C8 | 2.283 | 1.124 | 2.177 | 2.050 | -0.340 | 0.436 |
| C9 | 2.268 | -1.091 | -2.870 | 0.169 | -1.803 | 0.507 |
| H10 | 0.929 | -1.039 | 0.466 | -3.230 | 0.797 | 0.682 |
| H11 | -0.295 | -0.729 | -0.024 | -1.701 | 0.199 | 1.618 |
| H12 | 0.362 | -1.195 | -0.547 | -1.947 | 1.810 | 1.035 |
| H13 | -0.280 | 0.274 | -0.543 | -1.781 | -0.698 | -0.709 |
| H14 | 0.559 | -0.313 | 0.895 | -1.947 | 0.943 | -1.442 |
| H15 | 0.038 | -0.318 | -0.388 | 1.404 | 1.999 | -0.620 |
| H16 | -0.244 | 0.197 | -0.310 | 0.326 | 2.090 | 0.533 |
| H17 | -0.832 | 0.122 | -0.547 | 2.610 | -0.839 | -0.368 |
| H18 | -0.193 | 0.569 | -0.404 | 2.441 | -0.874 | 1.336 |
| H19 | -1.372 | -2.535 | -0.148 | 2.492 | 0.773 | 0.517 |
| H20 | -0.708 | 0.458 | 1.993 | 0.422 | -2.264 | -0.562 |
| H21 | -2.304 | -0.406 | 0.279 | -0.837 | -1.830 | 0.711 |
| H22 | 0.311 | -0.265 | 0.354 | 0.697 | -2.368 | 1.248 |

C#CC/C(O)=C/C(=O)C[S@](C)=O

Energy above the relaxed shape: 0.803 eV

| atom | Fx (eV/Å) | Fy (eV/Å) | Fz (eV/Å) | x (Å) | y (Å) | z (Å) |
| --- | --- | --- | --- | --- | --- | --- |
| C1 | -5.513 | -5.465 | -1.945 | 0.812 | 3.523 | -1.497 |
| C2 | 3.798 | 3.258 | 1.098 | -0.061 | 2.656 | -1.801 |
| C3 | 1.251 | 0.083 | -1.140 | -1.007 | 1.603 | -2.185 |
| C4 | 1.734 | -0.122 | 1.292 | -0.791 | 0.275 | -1.533 |
| O5 | 0.698 | 0.184 | 0.570 | -1.711 | -0.607 | -1.933 |
| C6 | -4.182 | -1.638 | -2.746 | 0.278 | -0.011 | -0.634 |
| C7 | 3.984 | 5.046 | 1.312 | 0.302 | -1.377 | -0.115 |
| O8 | -3.691 | -3.936 | -1.156 | -0.511 | -2.192 | -0.325 |
| C9 | -0.166 | -0.987 | 0.559 | 1.420 | -1.617 | 0.849 |
| S10 | -0.226 | 0.055 | 0.277 | 1.234 | -0.780 | 2.459 |
| C11 | -0.390 | 1.948 | -1.187 | -0.497 | -1.227 | 2.778 |
| O12 | -0.053 | -0.142 | -0.046 | 1.277 | 0.685 | 2.242 |
| H13 | 1.800 | 1.826 | 0.703 | 1.514 | 4.193 | -1.233 |
| H14 | -0.092 | 0.267 | 1.050 | -0.959 | 1.425 | -3.300 |
| H15 | -1.219 | 0.110 | 0.141 | -1.977 | 1.960 | -1.961 |
| H16 | -0.284 | -0.236 | -0.141 | -1.476 | -1.418 | -1.418 |
| H17 | 1.348 | 1.271 | 0.616 | 0.924 | 0.745 | -0.370 |
| H18 | 0.401 | 0.138 | -0.269 | 2.372 | -1.258 | 0.504 |
| H19 | 0.142 | 0.186 | 0.012 | 1.467 | -2.689 | 1.077 |
| H20 | 0.013 | -0.011 | -0.148 | -0.733 | -0.847 | 3.772 |
| H21 | 0.827 | -0.822 | 1.228 | -1.134 | -0.698 | 1.982 |
| H22 | -0.180 | -1.012 | -0.081 | -0.599 | -2.281 | 2.733 |